# Calculated acidities (gas phase, 298.15 K, ±2 kJ/mol)

## COc1ccc(C2CCC(CC(=O)O)CC2)cc1

ion formed: atom | deprotonation enthalpy (kJ/mol)
COc1ccc(C2CCC(CC(=O)[O-])CC2)cc1: O | 1437.7
COc1ccc(C2CCC([CH-]C(=O)O)CC2)cc1: C | 1533.2

## CS(=O)(=O)C1CCC(C2CC2)CC1

[CH2-]S(=O)(=O)C1CCC(C2CC2)CC1: C | 1530.2
CS(=O)(=O)[C-]1CCC(C2CC2)CC1: C | 1541.7

## CS(=O)(=O)C1CCC(C2CO2)CC1

[CH2-]S(=O)(=O)C1CCC(C2CO2)CC1: C | 1522.5
CS(=O)(=O)[C-]1CCC(C2CO2)CC1: C | 1532.3

## CS(=O)(=O)C1CCC(Cc2ccccc2)CC1

[CH2-]S(=O)(=O)C1CCC(Cc2ccccc2)CC1: C | 1529.9
CS(=O)(=O)[C-]1CCC(Cc2ccccc2)CC1: C | 1544.2

## CS(=O)(=O)C1CCC(Cl)CC1

[CH2-]S(=O)(=O)C1CCC(Cl)CC1: C | 1510.8
CS(=O)(=O)[C-]1CCC(Cl)CC1: C | 1518.5

## CS(=O)(=O)C1CCC(F)CC1

CS(=O)(=O)[C-]1CCC(F)CC1: C | 1524.3
[CH2-]S(=O)(=O)C1CCC(F)CC1: C | 1525.4

## CS(=O)(=O)C1CCC(N)CC1

[CH2-]S(=O)(=O)C1CCC(N)CC1: C | 1527.6
CS(=O)(=O)[C-]1CCC(N)CC1: C | 1541.8
CS(=O)(=O)C1CCC([NH-])CC1: N | 1599.4